One bond to hydrogen stretched or pressed: computed positions (Å) and forces (eV/Å, ±0.009); atoms in the order of the SMILES, hydrogens last

molecule	bond	relaxed length (Å)	length (Å)	force on H, away from its neighbour (eV/Å)	energy above the relaxed shape (eV)
CSCC(=O)SCc1cccs1	C3–H16	1.09	1.31	-3.91	0.52
C=CC1=CCCS1(=O)=O	C6–H16	1.08	1.41	-4.63	1.02
CC(=O)[C@@H](O)Oc1ccccc1	C10–H20	1.08	0.96	6.65	0.38

CSCC(=O)SCc1cccs1

atom x y z Fx Fy Fz
C1 -2.40 -1.67 -0.16 -0.03 0.02 0.01
S2 -2.21 -1.38 1.61 0.13 -0.15 -0.03
C3 -0.61 -2.17 1.89 -0.27 -3.24 -1.03
C4 0.46 -1.45 1.12 -0.04 -0.26 -0.11
O5 0.77 -1.74 -0.01 0.04 0.05 -0.03
S6 1.19 -0.10 2.02 -0.02 0.00 0.06
C7 2.18 0.62 0.67 0.00 0.00 -0.01
C8 1.37 1.46 -0.26 0.01 0.02 0.02
C9 0.85 1.09 -1.47 0.00 -0.03 -0.04
C10 0.10 2.14 -2.08 0.00 -0.02 -0.02
C11 0.05 3.26 -1.31 -0.02 0.04 -0.01
S12 0.92 3.07 0.15 0.01 0.00 0.01
H13 -3.38 -1.28 -0.43 0.00 0.01 0.00
H14 -2.36 -2.74 -0.38 0.01 0.00 0.03
H15 -1.63 -1.15 -0.73 0.01 0.00 -0.01
H16 -0.64 -3.42 1.51 0.18 3.73 1.16
H17 -0.44 -2.11 2.97 0.00 -0.16 -0.02
H18 2.63 -0.21 0.13 0.00 0.00 0.00
H19 2.96 1.19 1.17 -0.01 0.00 0.00
H20 1.00 0.11 -1.89 0.00 0.02 0.01
H21 -0.38 2.05 -3.04 0.00 0.00 0.02
H22 -0.44 4.20 -1.53 0.01 -0.02 0.01

C=CC1=CCCS1(=O)=O

atom x y z Fx Fy Fz
C1 -0.90 2.71 -0.29 -0.01 -0.02 0.00
C2 0.19 1.96 -0.47 -0.03 0.01 0.02
C3 0.27 0.54 -0.20 0.00 -0.02 0.01
C4 1.32 -0.27 -0.39 -0.02 -0.01 0.02
C5 1.13 -1.73 -0.09 -0.08 -0.20 -0.11
C6 -0.16 -1.86 0.72 -2.12 -3.10 -0.95
S7 -1.13 -0.41 0.34 -0.26 -0.25 -0.14
O8 -1.71 0.14 1.52 0.03 0.00 0.02
O9 -1.97 -0.68 -0.79 0.04 0.09 0.03
H10 -0.88 3.77 -0.52 0.00 0.00 0.00
H11 -1.83 2.29 0.08 0.02 0.01 0.00
H12 1.10 2.42 -0.83 0.02 0.00 -0.01
H13 2.27 0.09 -0.77 0.01 -0.01 0.01
H14 1.05 -2.29 -1.03 0.02 0.02 0.02
H15 1.97 -2.14 0.46 0.00 -0.01 0.02
H16 -0.95 -2.99 0.41 2.53 3.72 1.08
H17 0.03 -1.82 1.79 -0.13 -0.22 -0.01

CC(=O)[C@@H](O)Oc1ccccc1

atom x y z Fx Fy Fz
C1 -1.12 -2.13 2.34 0.00 0.03 0.01
C2 0.20 -2.31 1.65 -0.02 0.06 0.00
O3 0.81 -3.36 1.63 0.03 -0.05 0.00
C4 0.78 -1.11 0.90 0.01 -0.01 -0.02
O5 2.02 -1.42 0.38 0.00 0.01 0.00
O6 -0.19 -0.82 -0.08 0.00 0.01 0.00
C7 -0.10 0.41 -0.71 -0.01 -0.02 0.00
C8 -1.22 0.79 -1.44 -0.04 0.02 -0.02
C9 -1.22 2.01 -2.10 0.00 -0.12 0.05
C10 -0.12 2.85 -2.03 0.07 -5.64 3.08
C11 1.00 2.46 -1.30 -0.08 -0.15 0.04
C12 1.02 1.23 -0.64 0.05 0.03 0.01
H13 -1.08 -1.25 2.98 0.00 -0.01 -0.01
H14 -1.88 -1.95 1.59 0.00 0.00 -0.01
H15 -1.36 -3.01 2.92 -0.01 -0.02 0.01
H16 0.88 -0.24 1.57 -0.01 0.00 0.00
H17 2.09 -2.38 0.42 0.00 -0.01 0.00
H18 -2.07 0.12 -1.48 0.01 0.00 0.01
H19 -2.09 2.30 -2.67 0.02 0.00 0.01
H20 -0.12 3.69 -2.49 -0.04 5.85 -3.17
H21 1.86 3.10 -1.25 0.02 0.03 0.00
H22 1.91 0.92 -0.11 -0.01 0.00 0.00